# Effects of one substituent, calculated (gas phase, 298.15 K, ±0.6 kcal/mol)

## Bond dissociation enthalpy

| substituent | molecule | product | bond dissociation enthalpy (kcal/mol) |
| --- | --- | --- | --- |
| tert-butyl | CC(C)(C)CNC(=O)C(N)S | CC(C)(C)[CH]NC(=O)C(N)S + [H] | 94.3 |
| amino | NCNC(=O)C(N)S | N[CH]NC(=O)C(N)S + [H] | 93.0 |
| methoxy | COCNC(=O)C(N)S | CO[CH]NC(=O)C(N)S + [H] | 94.3 |
| acetoxy | CC(=O)OCNC(=O)C(N)S | CC(=O)O[CH]NC(=O)C(N)S + [H] | 98.1 |
| phenyl | NC(S)C(=O)NCc1ccccc1 | NC(S)C(=O)N[CH]c1ccccc1 + [H] | 83.3 |
| isopropyl | CC(C)CNC(=O)C(N)S | CC(C)[CH]NC(=O)C(N)S + [H] | 93.6 |
| dimethylamino | CN(C)CNC(=O)C(N)S | CN(C)[CH]NC(=O)C(N)S + [H] | 91.6 |
| vinyl | C=CCNC(=O)C(N)S | C=C[CH]NC(=O)C(N)S + [H] | 79.1 |
| H | CNC(=O)C(N)S | [CH2]NC(=O)C(N)S + [H] | 93.4 |
| cyclopropyl | NC(S)C(=O)NCC1CC1 | NC(S)C(=O)N[CH]C1CC1 + [H] | 92.3 |
| trifluoromethyl | NC(S)C(=O)NCC(F)(F)F | NC(S)C(=O)N[CH]C(F)(F)F + [H] | 94.6 |
| hydroxy | NC(S)C(=O)NCO | NC(S)C(=O)N[CH]O + [H] | 92.1 |
| benzyl | NC(S)C(=O)NCCc1ccccc1 | NC(S)C(=O)N[CH]Cc1ccccc1 + [H] | 95.5 |
| cyano | N#CCNC(=O)C(N)S | N#C[CH]NC(=O)C(N)S + [H] | 84.6 |
| aminomethyl | NCCNC(=O)C(N)S | NC[CH]NC(=O)C(N)S + [H] | 92.2 |
| acetyl | CC(=O)CNC(=O)C(N)S | CC(=O)[CH]NC(=O)C(N)S + [H] | 81.9 |
| methylthio | CSCNC(=O)C(N)S | CS[CH]NC(=O)C(N)S + [H] | 91.3 |
| ethyl | CCCNC(=O)C(N)S | CC[CH]NC(=O)C(N)S + [H] | 95.2 |
| mercapto | NC(S)C(=O)NCS | NC(S)C(=O)N[CH]S + [H] | 91.9 |
| chloro | NC(S)C(=O)NCCl | NC(S)C(=O)N[CH]Cl + [H] | 94.5 |

## Imine formation with methylamine with CN

| substituent | molecule | product | reaction enthalpy (kcal/mol) |
| --- | --- | --- | --- |
| carbamoyl | CC(=O)OCC(=O)C(O)C(N)=O | CN=C(COC(C)=O)C(O)C(N)=O + O | -2.2 |
| hydroxy | CC(=O)OCC(=O)C(O)O | CN=C(COC(C)=O)C(O)O + O | -3.2 |
| H | CC(=O)OCC(=O)CO | CN=C(CO)COC(C)=O + O | -1.2 |
| hydroxymethyl | CC(=O)OCC(=O)C(O)CO | CN=C(COC(C)=O)C(O)CO + O | 0.3 |
| ethyl | CCC(O)C(=O)COC(C)=O | CCC(O)C(COC(C)=O)=NC + O | -0.5 |
| methoxycarbonyl | COC(=O)C(O)C(=O)COC(C)=O | CN=C(COC(C)=O)C(O)C(=O)OC + O | -1.0 |